# Calculated conformers of OCc1c[nH]c2cccc(Br)c12 (gas phase, atoms numbered as in the SMILES, hydrogens last, machine-learned potential, ±0.4 kJ/mol)

{"conformer": "1", "shape": "H13-O1-C2-C3 -71°; O1-C2-C3-C4 -106°", "relative_energy_kj_per_mol": 0.00}
{"conformer": "2", "shape": "H13-O1-C2-C3 179°; O1-C2-C3-C4 -1°", "relative_energy_kj_per_mol": 5.42}
{"conformer": "3", "shape": "H13-O1-C2-C3 -69°; O1-C2-C3-C4 -9°", "relative_energy_kj_per_mol": 6.01}
{"conformer": "4", "shape": "H13-O1-C2-C3 -45°; O1-C2-C3-C4 106°", "relative_energy_kj_per_mol": 7.26}